# Computed bonds broken and formed (isolated molecules, 298.15 K, bond dissociation enthalpies in kJ/mol, ±2 kJ/mol)

CSCNC(=O)OCN + [H][H] → NCOC=O + CSCN: ΔH 25.9 kJ/mol
  broken: C-N in CSCNC(=O)OCN 420.6, H-H in [H][H] 435.4
  formed: C-H in NCOC=O 409.2, N-H in CSCN 420.9